# Heats of reaction, calculated (gas phase, 298.15 K, ±0.03 eV)

reaction,type,reaction enthalpy (eV),ΔG (eV),log10 K
C#Cc1ccc(SC)cc1 + [H][H] (hydrogen) -> C=Cc1ccc(SC)cc1,hydrogenation of the C#C bond to C=C,-1.768,-1.389,23.5
C#Cc1ccc(SC)cc1 + C (methane) -> C#C (acetylene) + CSc1ccc(C)cc1,exchange of groups with methane,0.398,0.351,-5.9
C=C(C)c1ccc(C(N)=O)cc1 + O (water) -> CC(C)(O)c1ccc(C(N)=O)cc1,addition of water to the C=C bond,-0.461,0.038,-0.6
C=C(C)c1ccc(C(N)=O)cc1 + Br (hydrogen bromide) -> CC(CBr)c1ccc(C(N)=O)cc1,addition of hydrogen bromide to the C=C bond,-0.597,-0.133,2.2
C=C(C)c1ccc(S)cc1 + ClCl (chlorine) -> C=C(C)c1ccc(S)c(Cl)c1 + Cl (hydrogen chloride),chlorination of the aromatic ring,-1.281,-1.244,21.0
C=C(C)c1ccc(S)cc1 + ClCl (chlorine) -> C=C(C)c1ccc(S)cc1Cl + Cl (hydrogen chloride),chlorination of the aromatic ring,-1.197,-1.184,20.0
C=C(C)c1ccc([Si](C)(C)C)cc1 + C (methane) -> C=Cc1ccc([Si](C)(C)C)cc1 + CC (ethane),exchange of groups with methane,0.212,0.159,-2.7
C=C(C)c1ccc([Si](C)(C)C)cc1 + Br (hydrogen bromide) -> CC(CBr)c1ccc([Si](C)(C)C)cc1,addition of hydrogen bromide to the C=C bond,-0.609,-0.137,2.3
C=CCc1ccc(-c2ccc(Cl)cc2)cc1 + Cl (hydrogen chloride) -> ClCCCc1ccc(-c2ccc(Cl)cc2)cc1,addition of hydrogen chloride to the C=C bond,-0.691,-0.204,3.4
C=CCc1ccc(-c2ccc(Cl)cc2)cc1 + ClCl (chlorine) -> C=CCc1ccc(-c2ccc(Cl)cc2Cl)cc1 + Cl (hydrogen chloride),chlorination of the aromatic ring,-1.176,-1.144,19.3
C=Cc1ccc(-c2ccc(N)cc2)cc1 + Cl (hydrogen chloride) -> Nc1ccc(-c2ccc(CCCl)cc2)cc1,addition of hydrogen chloride to the C=C bond,-0.558,-0.094,1.6
C=Cc1ccc(-c2ccc(N)cc2)cc1 + O (water) -> Nc1ccc(-c2ccc(CCO)cc2)cc1,addition of water to the C=C bond,-0.322,0.174,-2.9